Calculated geometry of CNCOc1cc(/N=C\n2cnnn2)cc([C@@H](/C=N/O)CS)c1, C13H17N7O2S (isolated molecules, Å, at the energy minimum)

Rotational constants (GHz): 0.227, 0.151, 0.113

40
CNCOc1cc(/N=C\n2cnnn2)cc([C@@H](/C=N/O)CS)c1 C13H17N7O2S
N 0.24 2.31 2.90
H 2.31 1.40 1.53
H -2.04 -1.14 -1.81
N 0.09 -0.13 5.51
C -4.65 -1.03 -1.39
C 0.05 0.28 -0.76
H 0.26 2.22 4.94
N -3.82 -0.25 -2.31
H -4.24 -2.03 -1.32
N 2.34 -1.56 -2.58
H 3.38 0.16 -0.14
N -0.08 -1.86 4.19
H 2.82 2.12 -1.57
H 2.14 1.03 -2.78
H -4.70 -0.60 -0.38
H 2.43 -2.11 -0.60
C 0.21 1.70 4.00
H -1.97 1.75 1.53
C -1.06 1.41 1.07
S 4.54 0.98 -2.67
H -4.22 0.66 -2.48
H -1.91 0.42 -2.68
H -0.03 -0.78 2.35
C 2.46 -1.30 -1.34
C 1.36 1.20 1.06
H -5.65 -1.10 -1.79
N -0.02 -1.40 5.47
C -0.01 -0.80 3.43
C -1.12 0.73 -0.15
C 1.29 0.53 -0.16
C -2.47 -0.14 -1.92
O 2.20 -2.94 -2.78
H 0.03 -0.25 -1.70
H 4.34 -0.19 -3.30
C 2.87 1.11 -1.98
H 2.15 -3.01 -3.74
N 0.10 0.30 4.21
C 2.57 0.11 -0.86
C 0.17 1.63 1.67
O -2.36 0.56 -0.66